Enthalpies of isomers, calculated (isolated molecules, 298.15 K, machine-learned potential, ±3 kJ/mol)

**C8H6N4O2S**

isomer,ΔH relative to the lowest isomer listed (kJ/mol)
O=C(O)/C(=C\c1nnc[nH]1)c1cnsc1,0
O=C(Nc1ccccc1)Oc1nnsn1,2
O=S(=O)(c1ccnnc1)c1cnccn1,196
O=S(=O)(c1cccnc1)c1cnnnc1,252

**C15H20N2**

isomer,ΔH relative to the lowest isomer listed (kJ/mol)
C(=N\c1ccccn1)/[C@@H]1CCC[C@@H]2CCC[C@@H]21,0
CN(/C=C/C(C)(C)C)Cc1ccc(C#N)cc1,67

**C5H7FN2OS**

isomer,ΔH relative to the lowest isomer listed (kJ/mol)
CO[C@@H](C)c1nsnc1F,0
CN(C)c1snc(F)c1O,15
OCCc1nnsc1CF,40